**Calculated bond dissociation enthalpies (isolated molecules, 298.15 K, ±2 kJ/mol)**

C=Cc1cccc(C(=O)CCl)c1

| bond | radicals formed | bond dissociation enthalpy (kJ/mol) |
| --- | --- | --- |
| C-Cl | [CH2]C(=O)c1cccc(C=C)c1 + [Cl] | 316.3 |
| C-C | C=Cc1cccc([C]=O)c1 + [CH2]Cl | 332.6 |
| C-H | C=Cc1cccc(C(=O)[CH]Cl)c1 + [H] | 377.3 |
| C-C | C=Cc1c[c]ccc1 + O=[C]CCl | 407.7 |
| C-H | C=[C]c1cccc(C(=O)CCl)c1 + [H] | 433.4 |
| C-H | [CH]=Cc1cccc(C(=O)CCl)c1 + [H] | 464.2 |
| C-H | C=Cc1[c]c(C(=O)CCl)ccc1 + [H] | 466.2 |
| C-H | C=Cc1[c]ccc(C(=O)CCl)c1 + [H] | 470.2 |
| C-H | C=Cc1cc[c]c(C(=O)CCl)c1 + [H] | 470.9 |
| C-H | C=Cc1c[c]cc(C(=O)CCl)c1 + [H] | 472.5 |
| C-C | [CH]=C + O=C(CCl)c1c[c]ccc1 | 486.0 |

C=Cc1cccc(C(=O)CF)c1

| bond | radicals formed | bond dissociation enthalpy (kJ/mol) |
| --- | --- | --- |
| C-C | C=Cc1cccc([C]=O)c1 + [CH2]F | 341.9 |
| C-H | C=Cc1cccc(C(=O)[CH]F)c1 + [H] | 379.6 |
| C-C | C=Cc1c[c]ccc1 + O=[C]CF | 408.3 |
| C-F | [CH2]C(=O)c1cccc(C=C)c1 + [F] | 429.4 |
| C-H | C=[C]c1cccc(C(=O)CF)c1 + [H] | 433.5 |
| C-H | [CH]=Cc1cccc(C(=O)CF)c1 + [H] | 464.0 |
| C-H | C=Cc1[c]c(C(=O)CF)ccc1 + [H] | 468.1 |
| C-H | C=Cc1cc[c]c(C(=O)CF)c1 + [H] | 468.8 |
| C-H | C=Cc1[c]ccc(C(=O)CF)c1 + [H] | 469.8 |
| C-H | C=Cc1c[c]cc(C(=O)CF)c1 + [H] | 472.4 |
| C-C | [CH]=C + O=C(CF)c1c[c]ccc1 | 485.6 |